Distorted molecules, computed positions (Å) and forces (eV/Å, ±0.009). Atoms in the order of the SMILES, hydrogens last

**O=C1N[C@@H]([N+](=O)[O-])[C@H]1B(O)O**

Energy above the relaxed shape: 0.490 eV

{"atoms": ["O", "C", "N", "C", "N", "O", "O", "C", "B", "O", "O", "H", "H", "H", "H", "H"],
 "positions": [[1.734, -1.706, 1.024], [0.648, -1.323, 0.688], [-0.575, -1.265, 1.325], [-1.205, -0.497, 0.286], [-1.519, 0.985, 0.665], [-0.52, 1.505, 1.275], [-2.502, 1.439, 0.383], [0.08, -0.654, -0.563], [0.908, 0.606, -1.06], [2.242, 0.678, -0.841], [0.254, 1.565, -1.754], [-0.806, -1.343, 2.302], [-2.158, -0.846, -0.091], [-0.062, -1.364, -1.377], [2.573, -0.04, -0.292], [0.824, 2.299, -1.998]],
 "forces": [[-0.004, -0.018, 0.002], [-0.034, 0.075, -0.024], [-0.14, 0.214, -0.05], [-0.464, 0.247, -0.11], [9.712, -3.662, 3.01], [-2.037, -0.242, -0.958], [-6.879, 3.486, -1.889], [-0.063, 0.102, 0.044], [-0.026, -0.019, 0.115], [0.01, 0.016, -0.022], [-0.016, 0.061, -0.069], [0.012, 0.018, 0.015], [-0.051, -0.232, -0.076], [-0.003, -0.009, -0.006], [-0.004, -0.003, 0.006], [-0.013, -0.029, 0.014]]}

**ClC/C=C\C=C\C1CC1**

Energy above the relaxed shape: 0.204 eV

{"atoms": ["Cl", "C", "C", "C", "C", "C", "C", "C", "C", "H", "H", "H", "H", "H", "H", "H", "H", "H", "H", "H"],
 "positions": [[4.076, 0.749, 1.282], [3.195, 0.0, -0.097], [2.503, 1.044, -0.894], [1.179, 1.199, -0.909], [0.192, 0.47, -0.128], [-1.145, 0.771, -0.241], [-2.186, 0.059, 0.486], [-1.974, -1.302, 1.131], [-2.788, -1.204, -0.081], [2.518, -0.761, 0.335], [3.937, -0.511, -0.661], [3.133, 1.684, -1.517], [0.781, 2.008, -1.526], [0.526, -0.322, 0.553], [-1.449, 1.575, -0.9], [-2.891, 0.675, 0.974], [-0.996, -1.754, 1.067], [-2.486, -1.485, 2.064], [-2.306, -1.54, -1.059], [-3.884, -1.342, -0.026]],
 "forces": [[0.021, -0.014, 0.063], [-0.698, -0.186, 0.667], [0.54, -0.232, -0.207], [-0.629, 0.528, -0.017], [-1.202, 0.369, -0.338], [2.148, -0.576, 0.257], [-0.144, -0.991, 0.197], [0.479, 0.321, 0.689], [-0.486, -0.543, -2.534], [0.35, 0.606, -0.262], [0.608, -0.325, -0.475], [-0.213, -0.191, 0.297], [0.031, -0.263, 0.085], [-0.259, 0.385, -0.278], [0.019, 0.009, -0.023], [-0.636, 0.598, 0.5], [-0.021, -0.003, -0.047], [0.054, 0.064, -0.003], [-0.845, 0.36, 1.488], [0.881, 0.085, -0.056]]}

**C=C[C@@H](N)CCC(C)=O**

Energy above the relaxed shape: 0.652 eV

{"atoms": ["C", "C", "C", "N", "C", "C", "C", "C", "O", "H", "H", "H", "H", "H", "H", "H", "H", "H", "H", "H", "H", "H"],
 "positions": [[-1.084, 0.944, -1.768], [-0.036, 1.25, -0.886], [1.198, 0.293, -0.966], [2.412, 1.032, -1.323], [1.432, -0.38, 0.384], [0.238, -1.195, 0.852], [-0.833, -0.38, 1.554], [-2.222, -0.959, 1.544], [-0.577, 0.664, 2.112], [-1.947, 1.594, -1.75], [-1.097, 0.118, -2.469], [-0.042, 1.981, -0.271], [1.065, -0.49, -1.718], [2.268, 1.532, -2.191], [2.601, 1.732, -0.616], [2.314, -1.011, 0.289], [1.65, 0.383, 1.135], [-0.217, -1.747, 0.025], [0.552, -1.949, 1.58], [-2.2, -2.015, 1.815], [-2.865, -0.405, 2.221], [-2.614, -0.892, 0.528]],
 "forces": [[1.649, 1.616, 2.323], [-1.155, -7.885, -7.305], [-0.455, 1.345, 0.895], [0.117, -0.124, -0.049], [0.094, -0.03, -0.043], [-0.035, -0.014, -0.026], [0.012, -0.027, -0.015], [-0.005, 0.012, 0.011], [-0.006, 0.021, 0.006], [-0.179, -0.064, -0.167], [0.305, 0.04, 0.216], [-0.092, 4.905, 4.113], [-0.335, 0.264, -0.003], [-0.011, 0.007, -0.002], [0.029, -0.005, 0.004], [0.028, -0.042, 0.031], [0.013, -0.02, -0.01], [0.006, 0.014, 0.019], [0.005, -0.007, 0.008], [-0.001, 0.01, -0.002], [0.01, -0.014, -0.007], [0.003, 0.0, 0.002]]}

**CO[C@@](O)(CC(F)F)Oc1ccccc1**

Energy above the relaxed shape: 4.417 eV

{"atoms": ["C", "O", "C", "O", "C", "C", "F", "F", "O", "C", "C", "C", "C", "C", "C", "H", "H", "H", "H", "H", "H", "H", "H", "H", "H", "H", "H"],
 "positions": [[0.863, 2.866, -0.343], [-0.33, 2.257, -0.212], [-0.309, 1.284, 0.832], [0.023, 2.043, 1.976], [-1.69, 0.599, 0.799], [-1.792, -0.501, 1.905], [-2.974, -1.05, 1.912], [-1.38, -0.23, 3.104], [0.84, 0.369, 0.824], [0.701, -0.483, -0.244], [1.355, -1.732, 0.097], [1.583, -2.585, -0.955], [1.01, -2.57, -2.209], [0.135, -1.328, -2.575], [0.082, -0.305, -1.471], [0.662, 3.507, -1.259], [1.128, 3.601, 0.38], [1.714, 2.335, -0.626], [-0.118, 1.269, 2.767], [-2.413, 1.352, 1.334], [-2.13, 0.316, -0.002], [-1.115, -1.356, 1.552], [1.94, -1.877, 0.864], [2.188, -3.66, -0.74], [1.079, -3.228, -3.05], [-0.271, -1.192, -3.561], [-0.473, 0.565, -1.735]],
 "forces": [[0.354, 4.358, -3.306], [-1.35, -3.354, 1.654], [1.037, 1.947, 0.28], [-2.028, -4.13, 3.152], [1.041, 3.61, 9.981], [3.687, -3.293, -5.383], [-2.607, -0.022, 0.56], [0.142, 1.623, 2.426], [-2.884, 1.293, -1.934], [1.879, -3.219, 1.264], [-2.538, 2.327, -6.153], [1.3, -5.343, 0.022], [-3.482, 5.098, -1.883], [3.521, -1.68, 5.139], [-0.331, -1.976, -3.054], [0.517, -0.456, 0.804], [-0.021, 0.153, 1.196], [1.135, -1.766, -0.05], [0.804, 3.483, -2.837], [1.262, -0.547, -1.475], [-2.167, -2.004, -5.567], [-0.504, 0.978, 0.439], [2.337, -0.249, 4.514], [-1.397, 3.171, -0.347], [0.583, -0.779, 0.298], [-0.243, 0.148, 0.035], [-0.049, 0.631, 0.226]]}